Computed reaction enthalpies from bond strengths (isolated molecules, 298.15 K, bond dissociation enthalpies in kJ/mol, machine-learned potential, ±3 kJ/mol)

COC(=O)C1CCCCC1[N+](=O)[O-] + chlorine (ClCl) -> COC(=O)Cl + O=[N+]([O-])C1CCCCC1Cl; broken C-C in COC(=O)C1CCCCC1[N+](=O)[O-] 390.2, Cl-Cl in chlorine (ClCl) 242.0; formed C-Cl in COC(=O)Cl 359.7, C-Cl in O=[N+]([O-])C1CCCCC1Cl 353.5; ΔH 632.2 - 713.2 = -81.0 kJ/mol